Reaction enthalpies from bond strengths, computed (isolated molecules, 298.15 K, bond dissociation enthalpies in kJ/mol, machine-learned potential, ±2 kJ/mol):

CC(=O)Nc1ccnc(C)n1 + O → CO + CC(=O)Nc1ccncn1
Broken: C-C in CC(=O)Nc1ccnc(C)n1 430, O-H in O 496
Formed: C-O in CO 384, C-H in CC(=O)Nc1ccncn1 456
ΔH = 926 - 840 = 86 kJ/mol